Distorted molecules, calculated positions (Å) and forces (eV/Å, ±0.009). Atoms in the order of the SMILES, hydrogens last

## CC#CCCc1ccc(N)cc1

Energy above the relaxed shape: 1.398 eV

atom,x (Å),y (Å),z (Å),Fx (eV/Å),Fy (eV/Å),Fz (eV/Å)
C1,1.500,3.739,-3.885,0.369,-2.682,-1.262
C2,0.915,2.865,-2.797,3.117,4.685,-6.405
C3,0.452,2.231,-1.959,-3.495,-4.845,5.677
C4,-0.151,1.326,-0.898,0.022,1.460,-1.376
C5,0.793,0.161,-0.589,-5.362,-2.529,-2.311
C6,0.110,-0.731,0.450,1.418,0.357,0.521
C7,0.437,-0.527,1.805,-0.945,-0.315,1.210
C8,-0.198,-1.326,2.831,2.329,2.733,-1.109
C9,-1.081,-2.315,2.478,1.060,0.712,2.905
N10,-1.661,-3.044,3.519,-3.155,-2.376,-3.688
C11,-1.353,-2.502,1.189,-0.699,-0.595,-3.500
C12,-0.775,-1.753,0.127,0.301,0.389,3.107
H13,2.311,3.148,-4.493,-1.180,1.026,1.502
H14,0.801,3.998,-4.720,0.146,0.039,1.214
H15,1.940,4.586,-3.418,0.326,0.796,-0.036
H16,-1.159,0.966,-1.234,0.966,0.251,0.248
H17,-0.317,1.985,-0.045,-0.040,-0.343,0.300
H18,1.685,0.513,-0.334,3.765,1.164,1.235
H19,0.841,-0.413,-1.572,0.385,0.583,1.222
H20,1.113,0.326,2.077,-0.642,-1.088,-0.163
H21,0.068,-1.095,3.867,-0.246,-0.290,-0.292
H22,-1.121,-3.180,4.285,2.074,-0.185,2.582
H23,-1.951,-4.005,3.155,0.363,1.876,0.879
H24,-2.042,-3.306,0.997,-0.226,-0.180,-0.559
H25,-0.990,-1.911,-0.868,-0.651,-0.641,-1.903

Bond to hydrogen, length, relaxed length, force on H away from its neighbour:
C1–H13 1.173 1.088 -2.111
C1–H14 1.119 1.089 -0.988
C1–H15 1.063 1.088 0.754
C4–H16 1.122 1.092 -1.023
C4–H17 1.091 1.091 0.033
C5–H18 0.992 1.090 4.115
C5–H19 1.139 1.090 -1.332
C7–H20 1.122 1.083 -1.254
C8–H21 1.094 1.083 -0.397
N10–H22 0.947 1.006 3.298
N10–H23 1.068 1.006 -2.087
C11–H24 1.076 1.083 0.379
C12–H25 1.030 1.083 2.072

## C#CC[C@@H]1CC[C@H]1C(F)F

Energy above the relaxed shape: 0.383 eV

atom,x (Å),y (Å),z (Å),Fx (eV/Å),Fy (eV/Å),Fz (eV/Å)
C1,1.953,-0.908,-2.410,-2.100,-1.235,2.988
C2,1.298,-1.305,-1.447,1.352,0.972,-1.919
C3,0.528,-1.703,-0.277,1.929,-0.393,1.187
C4,-0.406,-0.673,0.224,-1.606,1.514,0.898
C5,-1.439,-0.051,-0.738,-1.394,-0.746,-0.539
C6,-1.263,1.317,-0.056,0.710,0.826,-0.344
C7,0.063,0.789,0.535,1.888,-0.927,-2.455
C8,0.512,1.116,1.897,-0.297,1.360,1.114
F9,-0.541,0.877,2.777,0.861,-0.065,-0.243
F10,1.592,0.381,2.297,-0.596,-0.110,-0.184
H11,2.431,-0.628,-3.275,0.811,0.443,-1.239
H12,1.255,-1.921,0.570,-0.735,-0.023,-1.039
H13,-0.001,-2.608,-0.508,-0.305,-0.566,-0.011
H14,-0.946,-1.003,1.119,0.202,-0.332,-0.146
H15,-1.048,-0.089,-1.768,-0.170,0.310,0.381
H16,-2.487,-0.493,-0.750,1.311,0.498,0.065
H17,-1.196,2.221,-0.709,-0.064,-0.770,0.574
H18,-1.935,1.513,0.767,-0.509,-0.112,-0.028
H19,0.925,0.978,-0.196,-1.008,0.075,1.020
H20,0.798,2.185,2.033,-0.279,-0.717,-0.082

Bond to hydrogen, length, relaxed length, force on H away from its neighbour:
C1–H11 1.027 1.062 1.542
C3–H12 1.137 1.093 -1.239
C3–H13 1.073 1.091 0.630
C4–H14 1.096 1.090 -0.119
C5–H15 1.102 1.089 -0.427
C5–H16 1.137 1.086 -1.402
C6–H17 1.117 1.087 -0.962
C6–H18 1.080 1.089 0.275
C7–H19 1.146 1.091 -1.397
C8–H20 1.115 1.090 -0.769

## FC(F)c1ccc(-c2ccc(C(F)(F)F)cc2)s1

Energy above the relaxed shape: 1.244 eV

atom,x (Å),y (Å),z (Å),Fx (eV/Å),Fy (eV/Å),Fz (eV/Å)
F1,4.853,-0.294,2.440,-0.476,-0.438,-0.539
C2,4.507,-1.276,1.515,3.393,0.812,-0.379
F3,4.362,-2.391,2.199,-0.553,-1.334,1.059
C4,3.346,-0.928,0.741,-1.554,0.738,2.351
C5,3.252,-0.870,-0.564,-2.336,-0.029,-2.503
C6,1.947,-0.585,-1.117,0.887,0.455,5.371
C7,1.105,-0.280,-0.035,0.662,-0.766,-1.191
C8,-0.274,0.089,-0.143,-3.349,0.476,-0.545
C9,-1.123,-0.327,-1.257,3.744,0.580,2.685
C10,-2.396,0.018,-1.329,-3.974,1.472,-0.365
C11,-3.086,0.824,-0.338,2.730,0.112,1.793
C12,-4.503,1.308,-0.463,1.644,-1.837,-1.220
F13,-5.017,1.613,0.684,-0.766,0.722,1.277
F14,-4.522,2.373,-1.261,-0.735,0.108,-0.249
F15,-5.252,0.305,-0.980,-0.223,0.709,-0.331
C16,-2.317,1.249,0.826,0.820,-2.267,-3.968
C17,-0.935,0.850,0.823,-0.201,0.620,1.708
S18,1.834,-0.522,1.520,0.371,0.079,-0.756
H19,5.432,-1.433,0.873,-1.142,0.444,0.456
H20,3.993,-1.168,-1.196,2.246,-0.522,-1.446
H21,1.706,-0.465,-2.095,-0.596,0.221,-2.603
H22,-0.615,-0.910,-1.958,0.171,-0.879,-1.323
H23,-2.929,-0.280,-2.243,-0.061,0.121,0.632
H24,-2.727,1.862,1.577,-0.338,0.446,0.755
H25,-0.349,1.142,1.720,-0.362,-0.041,-0.670

Bond to hydrogen, length, relaxed length, force on H away from its neighbour:
C2–H19 1.137 1.089 -1.248
C5–H20 1.018 1.080 2.684
C6–H21 1.014 1.080 2.677
C9–H22 1.044 1.080 1.463
C10–H23 1.099 1.080 -0.529
C16–H24 1.053 1.079 0.930
C17–H25 1.111 1.082 -0.743

## CO[C@@](O)(CS(C)(=O)=O)C(N)=O

Energy above the relaxed shape: 0.174 eV

atom,x (Å),y (Å),z (Å),Fx (eV/Å),Fy (eV/Å),Fz (eV/Å)
C1,-0.379,-0.976,2.197,-0.396,1.687,-0.018
O2,-0.065,-0.761,0.809,0.315,-0.217,0.808
C3,0.636,0.440,0.588,-0.083,-0.399,-1.126
O4,1.832,0.518,1.258,0.191,0.153,0.601
C5,0.999,0.436,-0.926,-0.293,-0.287,0.678
S6,-0.150,-0.248,-2.127,1.243,-0.462,1.296
C7,-0.032,-1.981,-1.936,-0.876,-0.482,-0.110
O8,0.425,0.074,-3.382,-0.001,0.414,-1.067
O9,-1.477,0.134,-1.775,-0.944,0.383,-0.171
C10,-0.208,1.643,1.042,-0.314,0.878,0.054
N11,-1.386,1.860,0.457,0.591,-1.553,-0.685
O12,0.239,2.366,1.917,0.322,0.103,0.438
H13,-1.085,-0.161,2.517,0.485,-0.795,-0.090
H14,0.504,-0.922,2.847,-0.162,-0.212,-0.393
H15,-0.878,-1.921,2.263,-0.106,-0.461,0.022
H16,1.726,1.243,1.916,-0.043,-0.315,-0.366
H17,1.174,1.446,-1.254,0.046,0.440,-0.250
H18,1.941,-0.108,-1.027,-0.150,-0.040,-0.040
H19,-0.748,-2.390,-2.670,0.417,0.145,0.234
H20,0.969,-2.310,-2.134,0.421,-0.075,-0.234
H21,-0.334,-2.268,-0.936,-0.044,0.116,0.075
H22,-1.947,2.628,0.681,-0.510,1.136,0.576
H23,-1.682,1.252,-0.286,-0.106,-0.160,-0.232

Bond to hydrogen, length, relaxed length, force on H away from its neighbour:
C1–H13 1.125 1.092 -0.906
C1–H14 1.098 1.088 -0.373
C1–H15 1.071 1.084 0.458
O4–H16 0.985 0.973 -0.472
C5–H17 1.076 1.090 0.497
C5–H18 1.092 1.090 -0.106
C7–H19 1.104 1.088 -0.480
C7–H20 1.072 1.087 0.459
C7–H21 1.083 1.084 0.051
N11–H22 0.977 1.004 1.318
N11–H23 1.005 1.012 0.300

## NCC(CCO)CCO

Energy above the relaxed shape: 0.165 eV

atom,x (Å),y (Å),z (Å),Fx (eV/Å),Fy (eV/Å),Fz (eV/Å)
N1,-1.559,1.221,-1.660,0.011,-0.003,0.002
C2,-0.319,0.439,-1.589,-0.020,0.054,-0.027
C3,0.135,0.210,-0.147,0.034,-0.002,0.014
C4,-0.726,-0.794,0.631,-0.029,0.006,-0.011
C5,-2.127,-0.356,1.042,0.012,-0.058,0.102
O6,-3.077,-0.403,0.003,-1.397,-2.942,3.259
C7,1.600,-0.248,-0.146,-0.011,0.019,0.004
C8,2.308,0.006,1.174,-0.021,-0.026,0.003
O9,3.667,-0.401,1.145,0.006,-0.029,-0.003
H10,-1.393,2.159,-1.315,0.012,-0.001,-0.006
H11,-1.857,1.318,-2.622,0.008,-0.007,0.019
H12,-0.503,-0.525,-2.065,-0.003,-0.009,0.000
H13,0.494,0.923,-2.138,0.016,-0.018,0.007
H14,0.089,1.180,0.368,-0.005,-0.005,-0.007
H15,-0.812,-1.715,0.047,0.010,-0.009,0.000
H16,-0.193,-1.054,1.549,-0.006,0.006,-0.002
H17,-2.079,0.647,1.487,-0.016,-0.004,-0.021
H18,-2.491,-1.032,1.816,0.003,0.011,-0.016
H19,-2.786,0.172,-0.618,1.382,2.979,-3.313
H20,2.163,0.271,-0.924,-0.008,-0.006,0.008
H21,1.642,-1.316,-0.383,0.004,-0.007,-0.001
H22,1.783,-0.475,2.005,0.021,0.012,-0.024
H23,2.329,1.076,1.376,0.000,0.011,0.011
H24,3.692,-1.351,1.019,-0.003,0.027,0.004

Bond to hydrogen, length, relaxed length, force on H away from its neighbour:
N1–H10 1.013 1.013 -0.001
N1–H11 1.012 1.012 -0.021
C2–H12 1.091 1.091 0.008
C2–H13 1.094 1.094 0.000
C3–H14 1.099 1.099 -0.007
C4–H15 1.094 1.094 0.007
C4–H16 1.093 1.093 -0.006
C5–H17 1.098 1.098 -0.013
C5–H18 1.090 1.090 -0.019
O6–H19 0.895 0.973 4.662
C7–H20 1.092 1.092 -0.013
C7–H21 1.095 1.095 0.007
C8–H22 1.094 1.094 -0.034
C8–H23 1.089 1.089 0.013
O9–H24 0.959 0.959 -0.027

## C[Si](C)(C)[C@@H]1C[C@H]1CN

Energy above the relaxed shape: 0.370 eV

atom,x (Å),y (Å),z (Å),Fx (eV/Å),Fy (eV/Å),Fz (eV/Å)
C1,-1.513,1.344,1.357,-2.441,-4.786,2.920
Si2,-1.254,-0.241,0.400,-0.041,-0.065,0.081
C3,-2.022,-0.084,-1.296,0.001,-0.008,0.001
C4,-2.043,-1.663,1.322,0.012,-0.005,-0.013
C5,0.565,-0.554,0.202,-0.024,-0.001,0.003
C6,1.570,-0.161,1.269,0.007,-0.023,0.009
C7,1.536,0.588,-0.020,0.012,0.016,-0.013
C8,2.636,0.405,-1.023,0.008,-0.037,0.012
N9,2.126,0.675,-2.366,0.013,-0.007,-0.046
H10,-1.073,1.291,2.354,-0.054,-0.090,0.026
H11,-1.133,2.100,0.905,2.551,5.030,-3.038
H12,-2.581,1.537,1.480,-0.011,-0.099,0.045
H13,-1.561,0.732,-1.854,0.001,0.016,-0.012
H14,-1.887,-1.000,-1.873,0.000,-0.004,-0.002
H15,-3.093,0.112,-1.234,-0.002,0.003,0.000
H16,-1.597,-1.785,2.310,0.003,0.006,-0.006
H17,-3.113,-1.503,1.456,-0.009,0.005,-0.003
H18,-1.913,-2.601,0.781,0.000,-0.012,0.000
H19,0.835,-1.461,-0.334,0.006,0.002,0.002
H20,2.402,-0.830,1.436,0.003,-0.001,0.001
H21,1.207,0.335,2.158,-0.005,0.003,0.003
H22,1.120,1.588,0.006,-0.008,0.011,-0.003
H23,3.444,1.110,-0.824,0.006,0.007,0.005
H24,3.048,-0.606,-0.902,-0.011,0.024,-0.002
H25,2.854,0.549,-3.058,-0.027,0.004,0.024
H26,1.389,0.018,-2.588,0.008,0.007,0.006

Bond to hydrogen, length, relaxed length, force on H away from its neighbour:
C1–H10 1.091 1.091 0.006
C1–H11 0.959 1.090 6.406
C1–H12 1.092 1.092 -0.002
C3–H13 1.091 1.091 0.019
C3–H14 1.091 1.091 0.004
C3–H15 1.091 1.091 0.003
C4–H16 1.091 1.091 -0.005
C4–H17 1.090 1.090 0.009
C4–H18 1.091 1.091 0.010
C5–H19 1.088 1.088 -0.001
C6–H20 1.081 1.081 0.003
C6–H21 1.081 1.081 0.006
C7–H22 1.083 1.083 0.013
C8–H23 1.091 1.091 0.010
C8–H24 1.098 1.098 -0.026
N9–H25 1.012 1.012 -0.036
N9–H26 1.012 1.012 -0.012